## Calculated reaction enthalpies from bond strengths (isolated molecules, 298.15 K, bond dissociation enthalpies in kcal/mol, machine-learned potential, ±0.5 kcal/mol)

[N-]=[N+]=NC(=O)C=CCC=O + hydrogen, [H][H] → [N-]=[N+]=NC=O + C=CCC=O
Broken: C-C in [N-]=[N+]=NC(=O)C=CCC=O 102.3, H-H in hydrogen, [H][H] 104.1
Formed: C-H in [N-]=[N+]=NC=O 94.9, C-H in C=CCC=O 111.0
ΔH = 206.4 - 205.9 = 0.5 kcal/mol

COC(=O)c1ccc(Br)cc1 + chloromethane, CCl → methane, C + COC(=O)c1ccc(Br)cc1Cl
Broken: H-C in COC(=O)c1ccc(Br)cc1 113.8, C-Cl in chloromethane, CCl 83.6
Formed: H-C in methane, C 104.7, C-Cl in COC(=O)c1ccc(Br)cc1Cl 92.0
ΔH = 197.4 - 196.7 = 0.7 kcal/mol